Effects of one substituent (calculated, isolated molecules, 298.15 K, ±0.02 eV):

Bond dissociation enthalpy

{"substituent": "aminomethyl", "molecule": "NCc1ccc(S)o1", "product": "NCc1[c]cc(S)o1 + [H]", "bond_dissociation_enthalpy_ev": 5.191}
{"substituent": "diazomethyl", "molecule": "[N-]=[N+]=Cc1ccc(S)o1", "product": "[N-]=[N+]=Cc1[c]cc(S)o1 + [H]", "bond_dissociation_enthalpy_ev": 5.218}
{"substituent": "ethyl", "molecule": "CCc1ccc(S)o1", "product": "CCc1[c]cc(S)o1 + [H]", "bond_dissociation_enthalpy_ev": 5.189}
{"substituent": "oxiranyl", "molecule": "Sc1ccc(C2CO2)o1", "product": "Sc1c[c]c(C2CO2)o1 + [H]", "bond_dissociation_enthalpy_ev": 5.207}
{"substituent": "mercapto", "molecule": "Sc1ccc(S)o1", "product": "Sc1[c]cc(S)o1 + [H]", "bond_dissociation_enthalpy_ev": 5.203}
{"substituent": "2-furyl", "molecule": "Sc1ccc(-c2ccco2)o1", "product": "Sc1c[c]c(-c2ccco2)o1 + [H]", "bond_dissociation_enthalpy_ev": 5.203}
{"substituent": "H", "molecule": "Sc1ccco1 (2-mercaptofuran)", "product": "Sc1c[c]co1 + [H]", "bond_dissociation_enthalpy_ev": 5.195}
{"substituent": "isopropyl", "molecule": "CC(C)c1ccc(S)o1", "product": "CC(C)c1[c]cc(S)o1 + [H]", "bond_dissociation_enthalpy_ev": 5.184}
{"substituent": "carboxy", "molecule": "O=C(O)c1ccc(S)o1", "product": "O=C(O)c1[c]cc(S)o1 + [H]", "bond_dissociation_enthalpy_ev": 5.249}
{"substituent": "trifluoromethyl", "molecule": "FC(F)(F)c1ccc(S)o1", "product": "FC(F)(F)c1[c]cc(S)o1 + [H]", "bond_dissociation_enthalpy_ev": 5.248}
{"substituent": "methoxycarbonyl", "molecule": "COC(=O)c1ccc(S)o1", "product": "COC(=O)c1[c]cc(S)o1 + [H]", "bond_dissociation_enthalpy_ev": 5.226}
{"substituent": "methylthio", "molecule": "CSc1ccc(S)o1", "product": "CSc1[c]cc(S)o1 + [H]", "bond_dissociation_enthalpy_ev": 5.207}

{"substituent": "acetoxy", "molecule": "CC(=O)OCC(C)C(=O)OO", "product": "C[C](COC(C)=O)C(=O)OO + [H]", "bond_dissociation_enthalpy_ev": 4.037}
{"substituent": "hydroxymethyl", "molecule": "CC(CCO)C(=O)OO", "product": "C[C](CCO)C(=O)OO + [H]", "bond_dissociation_enthalpy_ev": 3.931}
{"substituent": "chloro", "molecule": "CC(CCl)C(=O)OO", "product": "C[C](CCl)C(=O)OO + [H]", "bond_dissociation_enthalpy_ev": 3.964}
{"substituent": "aminomethyl", "molecule": "CC(CCN)C(=O)OO", "product": "C[C](CCN)C(=O)OO + [H]", "bond_dissociation_enthalpy_ev": 3.907}
{"substituent": "H", "molecule": "CC(C)C(=O)OO", "product": "C[C](C)C(=O)OO + [H]", "bond_dissociation_enthalpy_ev": 3.915}
{"substituent": "isopropyl", "molecule": "CC(C)CC(C)C(=O)OO", "product": "C[C](CC(C)C)C(=O)OO + [H]", "bond_dissociation_enthalpy_ev": 3.921}
{"substituent": "cyano", "molecule": "CC(CC#N)C(=O)OO", "product": "C[C](CC#N)C(=O)OO + [H]", "bond_dissociation_enthalpy_ev": 3.995}
{"substituent": "carboxy", "molecule": "CC(CC(=O)O)C(=O)OO", "product": "C[C](CC(=O)O)C(=O)OO + [H]", "bond_dissociation_enthalpy_ev": 3.996}

Proton affinity

{"substituent": "silyl", "molecule": "CC(C)(C)CN(C=O)C[SiH3]", "product": "CC(C)(C)CN(C=[OH+])C[SiH3]", "proton_affinity_ev": 9.362}
{"substituent": "nitro", "molecule": "CC(C)(C)CN(C=O)C[N+](=O)[O-]", "product": "CC(C)(C)CN(C=[OH+])C[N+](=O)[O-]", "proton_affinity_ev": 8.770}
{"substituent": "2-hydroxyethyl", "molecule": "CC(C)(C)CN(C=O)CCCO", "product": "CC(C)(C)CN(C=[OH+])CCCO", "proton_affinity_ev": 9.422}
{"substituent": "4-pyridyl", "molecule": "CC(C)(C)CN(C=O)Cc1ccncc1", "product": "CC(C)(C)CN(C=[OH+])Cc1ccncc1", "proton_affinity_ev": 9.236}
{"substituent": "acetamido", "molecule": "CC(=O)NCN(C=O)CC(C)(C)C", "product": "CC(=O)NCN(C=[OH+])CC(C)(C)C", "proton_affinity_ev": 9.705}
{"substituent": "H", "molecule": "CN(C=O)CC(C)(C)C", "product": "CN(C=[OH+])CC(C)(C)C", "proton_affinity_ev": 9.343}